Conformers (calculated, gas phase, atoms numbered as in the SMILES, hydrogens last, machine-learned potential, ±0.1 kcal/mol)

CP(C)[C@H]1CN[C@@H](C(=O)O)C[C@H]2CCS[C@@H]([C@H](N)F)OC[C@H]2C1:

conformer	shape	relative energy (kcal/mol)
1	C1-P2-C4-C5 166°; N6-C7-C8-O9 2°; C7-C8-O10-H35 179°; S15-C16-C17-N18 45°; C16-C17-N18-H45 -64°; hydrogen bond N6-H···O9 2.13 Å	0.00
2	C1-P2-C4-C5 68°; N6-C7-C8-O9 168°; C7-C8-O10-H35 3°; S15-C16-C17-N18 -50°; C16-C17-N18-H45 -56°; hydrogen bond O10-H···N6 1.85 Å	1.16
3	C1-P2-C4-C5 72°; N6-C7-C8-O9 161°; C7-C8-O10-H35 4°; S15-C16-C17-N18 177°; C16-C17-N18-H45 -179°; hydrogen bond O10-H···N6 1.91 Å	1.75
4	C1-P2-C4-C5 70°; N6-C7-C8-O9 167°; C7-C8-O10-H35 3°; S15-C16-C17-N18 60°; C16-C17-N18-H45 -54°; hydrogen bond O10-H···N6 1.85 Å	2.21
5	C1-P2-C4-C5 160°; N6-C7-C8-O9 -171°; C7-C8-O10-H35 178°; S15-C16-C17-N18 171°; C16-C17-N18-H45 178°	5.05

CP(C)[C@H]1CN[C@@H](C(=O)O)N[C@H]1OCCl:

conformer	shape	relative energy (kcal/mol)
1	C1-P2-C4-C5 165°; N6-C7-C8-O9 1°; C7-C8-O10-H27 -179°; N11-C12-O13-C14 -113°; C12-O13-C14-Cl15 69°; P2 on C4 equatorial; C8 on C7 axial; O13 on C12 axial	0.00
2	C1-P2-C4-C5 70°; N6-C7-C8-O9 174°; C7-C8-O10-H27 -180°; N11-C12-O13-C14 -78°; C12-O13-C14-Cl15 -174°; P2 on C4 equatorial; C8 on C7 axial; O13 on C12 axial	1.00
3	C1-P2-C4-C5 -178°; N6-C7-C8-O9 157°; C7-C8-O10-H27 5°; N11-C12-O13-C14 -88°; C12-O13-C14-Cl15 -77°; P2 on C4 axial; C8 on C7 equatorial; O13 on C12 equatorial; hydrogen bond O10-H···N6 2.03 Å	1.18
4	C1-P2-C4-C5 150°; N6-C7-C8-O9 156°; C7-C8-O10-H27 5°; N11-C12-O13-C14 -62°; C12-O13-C14-Cl15 -65°; P2 on C4 axial; C8 on C7 equatorial; O13 on C12 equatorial; hydrogen bond O10-H···N6 2.03 Å	2.56